# Calculated conformers (isolated molecules, atoms numbered as in the SMILES, hydrogens last, ±0.1 kcal/mol)

## CNC[C@@]12CC[C@@H](C(C)=O)[C@H](OCc3cc(N)ncn3)[C@H]1CCO2

conformer: shape | ΔE (kcal/mol)
- 1: C1-N2-C3-C4 173°; N2-C3-C4-C5 60°; C6-C7-C8-C9 -100°; C7-C11-O12-C13 148°; C11-O12-C13-C14 179°; C3 on C4 axial; O24 on C4 equatorial; C8 on C7 equatorial; O12 on C11 equatorial; C22 on C21 equatorial | 0.00
- 2: C1-N2-C3-C4 173°; N2-C3-C4-C5 61°; C6-C7-C8-C9 -102°; C7-C11-O12-C13 146°; C11-O12-C13-C14 175°; C3 on C4 axial; O24 on C4 equatorial; C8 on C7 equatorial; O12 on C11 equatorial; C22 on C21 equatorial | 0.02
- 3: C1-N2-C3-C4 172°; N2-C3-C4-C5 60°; C6-C7-C8-C9 -92°; C7-C11-O12-C13 147°; C11-O12-C13-C14 166°; C3 on C4 axial; O24 on C4 equatorial; C8 on C7 equatorial; O12 on C11 equatorial; C22 on C21 equatorial | 1.82
- 4: C1-N2-C3-C4 58°; N2-C3-C4-C5 48°; C6-C7-C8-C9 -89°; C7-C11-O12-C13 74°; C11-O12-C13-C14 -103°; C3 on C4 axial; O24 on C4 equatorial; C8 on C7 equatorial; O12 on C11 equatorial; C22 on C21 equatorial | 4.39
- 5: C1-N2-C3-C4 -175°; N2-C3-C4-C5 -58°; C6-C7-C8-C9 -179°; C7-C11-O12-C13 154°; C11-O12-C13-C14 -70° | 7.17

## Cc1cnccc1N[C@@H](CCn1cccc1)[C@@H]1CCCC[C@@H]1S

- 1: C6-C7-N8-C9 -28°; C7-N8-C9-C10 128°; N8-C9-C10-C11 -51°; C9-C10-C11-N12 -57°; C10-C11-N12-C13 144°; C9 on C17 equatorial; S23 on C22 axial | 0.00
- 2: C6-C7-N8-C9 -1°; C7-N8-C9-C10 76°; N8-C9-C10-C11 -151°; C9-C10-C11-N12 -60°; C10-C11-N12-C13 105°; C9 on C17 equatorial; S23 on C22 axial | 0.63
- 3: C6-C7-N8-C9 14°; C7-N8-C9-C10 73°; N8-C9-C10-C11 -167°; C9-C10-C11-N12 -83°; C10-C11-N12-C13 -66°; C9 on C17 equatorial; S23 on C22 axial | 1.23
- 4: C6-C7-N8-C9 19°; C7-N8-C9-C10 67°; N8-C9-C10-C11 67°; C9-C10-C11-N12 -175°; C10-C11-N12-C13 80°; C9 on C17 equatorial; S23 on C22 axial | 1.89
- 5: C6-C7-N8-C9 18°; C7-N8-C9-C10 66°; N8-C9-C10-C11 -138°; C9-C10-C11-N12 -176°; C10-C11-N12-C13 -77°; C9 on C17 equatorial; S23 on C22 axial | 2.99